**Geometry, computed (gas phase, Å, at the energy minimum)**

60
C18H37N2OPSi
H -0.460 -2.902 -2.015
C 2.121 -1.766 0.889
C 1.151 -1.384 -0.216
H -2.380 -4.197 -1.694
H 0.427 1.102 -1.667
Si 2.836 2.005 2.631
C -0.052 1.604 -0.827
H -2.886 -2.216 -4.419
H 2.072 -1.013 1.676
C -1.287 -0.561 -0.586
C -1.954 1.321 -3.583
H -1.511 -1.220 -4.914
H -1.946 2.058 -2.786
H -3.168 -0.713 -5.312
H -0.308 2.605 -1.181
H -1.317 1.211 1.612
C 0.910 1.747 0.278
H 1.850 -2.729 1.332
O 3.474 -1.780 0.457
H -0.347 -0.735 -2.546
H -0.939 1.176 -3.959
P -2.702 -0.251 -2.990
C -0.290 -1.341 0.307
H -3.347 -2.742 -1.625
N -1.365 -2.483 -2.168
H 3.569 -2.462 -0.209
H 1.974 0.028 3.861
H -1.319 3.492 0.642
H 5.165 1.269 2.960
C 2.104 1.088 4.082
H -0.268 -0.794 1.255
H 2.755 1.169 4.954
H -2.443 -4.121 0.573
C 4.463 1.261 2.124
C -2.543 -1.194 -4.558
C -2.374 -3.159 -1.360
H 3.722 3.938 3.890
H 1.233 -2.113 -1.030
C -0.773 -2.790 0.613
C -2.227 2.891 0.632
H -0.092 -3.498 0.130
H 3.429 4.366 2.203
C -1.923 1.405 0.715
C -2.195 -3.134 0.181
H -2.571 1.699 -4.399
C 1.665 1.865 1.225
H 4.346 0.232 1.782
H -2.826 3.190 1.492
H 4.907 1.832 1.307
H 2.078 4.254 3.331
H -2.281 -0.810 -0.216
H -2.790 3.116 -0.274
H -2.904 -2.445 0.643
N -1.283 0.900 -0.495
C 3.034 3.810 3.053
C -1.277 -1.030 -2.047
H -2.858 0.855 0.826
H 1.479 -0.425 -0.610
H 1.129 1.498 4.350
H -0.682 -2.980 1.683

Structure: CCN(CC#C[Si](C)(C)C)[C@@H]1[C@H](CCO)CCCN[C@H]1P(C)C

39
C12H15N7O4S
H 3.623 -2.499 1.370
H 3.506 -0.762 1.041
H -0.094 -1.525 1.996
H 4.460 -1.786 -0.015
C 3.551 -1.749 0.583
H -1.662 -3.794 0.287
H -0.359 -4.164 1.234
C -2.047 4.688 1.139
O 0.823 0.542 -0.294
H 1.580 -0.999 2.110
C -0.891 2.245 1.371
S 0.385 -2.254 -3.242
H 2.257 -1.200 -1.035
N 1.122 -2.193 0.471
O -0.872 -1.847 -0.861
C -0.975 -0.257 -2.671
N -0.377 0.960 1.603
H 0.118 2.647 -0.486
C 0.401 0.192 0.795
C 0.753 -1.160 1.418
C -0.563 3.020 0.259
H -0.954 4.885 -0.704
H 0.436 -3.455 -0.974
C 2.352 -2.008 -0.309
C -2.288 3.838 2.208
N -0.844 -3.424 0.748
H -2.964 4.125 3.002
H -0.748 0.545 2.443
N -1.726 2.635 2.332
C 0.039 -2.801 -0.189
N -1.759 0.774 -2.033
N 0.156 -1.020 -4.405
O -1.787 1.872 -2.561
N -0.562 -0.071 -3.944
O -2.334 0.463 -0.997
C -1.167 4.262 0.152
H -2.538 5.648 1.083
C -0.558 -1.430 -2.070
H 2.508 -2.941 -0.855

Structure: CCN(CC(=O)Nc1ccccn1)[C@@H](N)Oc1snnc1[N+](=O)[O-]

45
C14H25ClN2O2S
C -0.795 1.754 -1.508
Cl 2.555 1.435 0.506
C -1.815 -2.494 2.255
C -0.363 3.102 -0.883
H 4.477 1.564 -4.390
C 1.407 0.263 -0.234
S 1.059 3.239 -2.027
H -2.850 -2.522 2.603
C 2.730 0.328 -2.348
H -2.188 1.044 -3.001
C 0.518 -0.136 3.535
H -1.751 2.751 -3.160
C -1.974 1.958 -2.446
N 3.041 1.118 -3.295
O 4.350 0.882 -3.727
C 0.027 0.342 0.468
H -0.031 3.042 0.152
N -0.184 -0.918 1.207
O -0.285 -3.709 0.779
H 1.844 -0.709 -0.016
H -2.225 -1.014 0.801
H -1.184 -2.678 3.125
C 0.507 1.519 -2.313
C -1.101 0.630 -0.524
H -2.868 2.238 -1.887
C 1.357 0.389 -1.759
C 0.770 -1.037 2.331
H -2.301 -3.432 0.387
H 1.333 -0.264 4.246
C -1.622 -3.604 1.232
H 0.846 -0.537 -2.068
H 0.489 0.917 3.260
H 3.448 -0.397 -1.969
C -1.570 -1.110 1.664
H -1.881 -4.568 1.669
H -0.010 -2.801 0.581
H 1.767 -0.830 1.945
H -1.332 -0.278 -1.093
H -0.410 -0.385 4.047
H 0.778 -2.079 2.645
H 0.338 1.335 -3.373
H -1.869 -0.333 2.380
H 0.066 1.184 1.167
H -1.094 3.901 -0.987
H -2.004 0.901 0.025

Structure: CCN(CCCO)[C@@H]1C[C@@]2(C)CS[C@H]2[C@@H](/C=N/O)[C@H]1Cl

45
C14H25ClN2O2S
C -1.414 0.687 0.137
H 0.851 -1.619 1.278
H 1.720 1.006 -4.140
H -0.904 -1.622 1.378
O 0.240 4.896 1.115
C -1.385 1.671 1.309
H -2.373 2.122 1.417
H -1.861 -1.839 -0.655
C -0.028 -0.972 1.331
Cl -1.715 1.596 -1.375
O 1.433 -1.027 -4.455
C -0.958 -2.081 -1.216
H -0.514 -2.963 -0.730
H -0.174 5.737 1.318
C -0.423 2.798 1.073
C 1.310 -1.250 -1.545
N -0.063 -0.931 -1.172
C -1.029 0.969 2.619
C 1.273 0.139 -3.647
N -0.798 3.983 1.344
C -0.637 -0.935 3.757
H -0.478 -2.622 -3.261
H 2.117 -0.536 3.059
H 1.923 -1.499 -0.667
H 1.489 0.935 3.812
C -1.352 -2.418 -2.645
H -0.788 1.727 3.366
H 0.894 -0.923 -5.240
H 1.295 -2.137 -2.177
H -0.301 -0.627 4.745
H 0.216 0.340 -3.463
H 0.709 0.559 -0.001
H -1.998 -3.295 -2.664
C 1.458 0.321 2.912
C 0.043 -0.146 2.620
C 1.966 -0.119 -2.328
H -0.612 -2.019 3.669
H -1.886 -1.578 -3.087
H -2.270 0.025 0.257
S -2.262 -0.173 3.370
C -0.131 -0.139 0.047
H 1.956 0.806 -1.747
H 3.012 -0.372 -2.515
H 1.862 0.912 2.088
H 0.586 2.616 0.710

Structure: CCN(CCCO)[C@@H]1C[C@]2(C)CS[C@@H]2[C@@H](/C=N/O)[C@H]1Cl